# Enthalpies of isomers (computed, isolated molecules, 298.15 K, from a machine-learned potential, ±0.02 eV)

## C14H18FN3O5

| isomer | relative enthalpy (eV) |
| --- | --- |
| CC(C)[C@@H](CC=O)[C@]1(F)CC[C@@H]1C(=O)Nc1coc([N+](=O)[O-])n1 | 0.139 |
| CC(C)[C@@H](CC=O)[C@@]1(F)CC[C@H]1C(=O)Nc1coc([N+](=O)[O-])n1 | 0.110 |
| CC(C)[C@@H](CC=O)[C@]1(F)CC[C@H]1C(=O)Nc1coc([N+](=O)[O-])n1 | 0.042 |
| CC(C)[C@@H](CC=O)[C@@]1(F)CC[C@@H]1C(=O)Nc1coc([N+](=O)[O-])n1 | 0.000 |

## C12H17NO

| isomer | relative enthalpy (eV) |
| --- | --- |
| CC(=O)NCC[C@@H](C)c1ccccc1 | 0.230 |
| CC(=O)NCC(C)(C)c1ccccc1 | 0.194 |
| CC(=O)NC(C)(C)Cc1ccccc1 | 0.081 |
| CC(C)(CCc1ccccc1)C(N)=O | 0.077 |
| C[C@@H](CCC(N)=O)Cc1ccccc1 | 0.076 |
| CC(C)(CC(N)=O)Cc1ccccc1 | 0.000 |